# Bond dissociation enthalpy by substituent (computed, isolated molecules, 298.15 K, machine-learned potential, ±0.03 eV)

substituent,molecule,product,bond dissociation enthalpy (eV)
4-fluorophenyl,C=C(C)CC(CO)c1ccc(F)cc1,C=C(C)CC([CH]O)c1ccc(F)cc1 + [H],4.105
H,C=C(C)CCCO,C=C(C)CC[CH]O + [H],4.114
cyclobutyl,C=C(C)CC(CO)C1CCC1,C=C(C)CC([CH]O)C1CCC1 + [H],4.120
4-(trifluoromethyl)phenyl,C=C(C)CC(CO)c1ccc(C(F)(F)F)cc1,C=C(C)CC([CH]O)c1ccc(C(F)(F)F)cc1 + [H],4.126
cyclopropyl,C=C(C)CC(CO)C1CC1,C=C(C)CC([CH]O)C1CC1 + [H],4.128
2-hydroxyethyl,C=C(C)CC(CO)CCO,C=C(C)CC([CH]O)CCO + [H],4.141
allyl,C=CCC(CO)CC(=C)C,C=CCC([CH]O)CC(=C)C + [H],4.153

substituent,molecule,product,bond dissociation enthalpy (eV)
H,Cc1ccc(CC=C=O)cc1,Cc1ccc([CH]C=C=O)cc1 + [H],3.461
dimethylamino,Cc1ccc(CC(=C=O)N(C)C)cc1,Cc1ccc([CH]C(=C=O)N(C)C)cc1 + [H],3.480
methylthio,CSC(=C=O)Cc1ccc(C)cc1,CSC(=C=O)[CH]c1ccc(C)cc1 + [H],3.564
carboxymethyl,Cc1ccc(CC(=C=O)CC(=O)O)cc1,Cc1ccc([CH]C(=C=O)CC(=O)O)cc1 + [H],3.600
acetyl,CC(=O)C(=C=O)Cc1ccc(C)cc1,CC(=O)C(=C=O)[CH]c1ccc(C)cc1 + [H],3.616
methylsulfonyl,Cc1ccc(CC(=C=O)S(C)(=O)=O)cc1,Cc1ccc([CH]C(=C=O)S(C)(=O)=O)cc1 + [H],3.642